Geometry, calculated (isolated molecules, Å, at the energy minimum):

**CNc1cnc(NS(=O)(=O)[C@@]2(O)CCN[C@](F)(OC)N2)nn1, C9H16FN7O4S**

Rotational constants (GHz): 0.405, 0.198, 0.150

38
C9H16FN7O4S
H -1.02 0.01 6.22
O 0.34 1.38 -2.74
N 1.95 2.36 2.03
N -1.19 -1.92 -2.89
H -0.75 -0.89 4.72
C -0.32 -1.28 -3.88
C -0.93 0.10 5.14
C -0.90 -1.66 -1.53
N 1.78 1.71 -0.21
C -3.12 -1.11 -0.96
H -2.92 -0.06 -0.75
H -1.86 0.48 4.72
C 1.54 2.19 3.25
H -3.90 -1.48 -0.30
N 0.20 0.96 4.85
F 0.03 -2.60 -1.07
H 1.98 2.81 4.03
C 1.00 -0.83 -3.27
H 0.42 1.68 5.52
C 1.35 1.57 1.11
H 1.61 -0.31 -4.00
C 0.65 0.14 -2.16
N -0.03 0.52 2.60
O -1.98 -1.90 -0.70
H -3.43 -1.21 -2.00
H 2.43 2.48 -0.36
O 2.42 -0.73 -0.34
H -0.83 -0.42 -4.31
N -0.41 -0.34 -1.33
C 0.56 1.21 3.56
H -0.30 -0.14 -0.34
S 2.18 0.41 -1.17
O 3.19 0.91 -2.05
H -1.24 -2.92 -3.01
H 1.55 -1.68 -2.87
H -0.14 -1.99 -4.69
H -0.28 1.81 -2.15
N 0.37 0.72 1.34

**CNc1cnc(OC(F)(F)F)c(F)c1, C7H6F4N2O**

Rotational constants (GHz): 1.622, 0.364, 0.314

20
C7H6F4N2O
F 0.01 -2.73 0.50
F -3.72 -0.10 1.63
F -2.41 0.18 3.32
H 3.24 0.00 -1.84
C -1.01 -0.66 1.00
H 3.09 1.40 -2.90
N 1.71 1.34 -1.36
C -0.22 1.27 0.09
C 2.52 0.65 -2.34
N -1.10 0.64 0.87
C 0.80 0.62 -0.60
H 1.62 -1.37 -0.97
C -2.88 -0.71 2.45
F -3.55 -1.63 3.13
C -0.04 -1.40 0.35
C 0.87 -0.77 -0.47
H 1.36 2.23 -1.65
O -1.89 -1.37 1.80
H -0.33 2.34 0.02
H 1.93 0.06 -3.04

**CNc1cnc(S(=O)(=O)CC[C@@H]2CCC[C@@H]3COC[C@@H]23)c(NO)n1, C15H24N4O4S**

Rotational constants (GHz): 0.273, 0.203, 0.141

48
C15H24N4O4S
H 1.29 -2.20 -1.94
H 0.16 3.34 -0.62
H 0.88 1.39 -2.83
C 1.00 1.02 0.15
H -2.27 -0.79 -0.21
C 1.14 2.01 -1.97
O 1.92 -2.59 3.89
H 4.95 -1.89 -1.92
H -1.63 2.06 -2.71
H 2.60 -2.59 3.20
O -2.65 -3.34 0.72
H 3.50 -2.66 -2.52
C -0.41 1.31 -0.36
H -1.13 3.75 -2.71
C 2.28 -2.31 -0.00
H 1.27 1.73 0.94
C -0.24 -2.33 0.93
H 3.47 -0.94 -2.08
H 4.25 -2.16 0.25
H -0.88 0.09 2.03
C -1.51 1.61 0.64
H -1.17 2.43 1.28
C 0.87 -2.35 1.81
C -2.75 2.08 -0.13
H -0.08 -2.60 3.60
H -3.37 3.49 -1.63
H -0.71 0.47 -1.00
H -2.18 4.12 -0.52
H -3.15 1.24 -0.70
C -2.48 -0.76 0.86
H -3.53 2.37 0.58
C 3.87 -1.92 -1.82
H 1.16 0.02 0.52
H -3.56 -0.78 0.99
C -1.34 2.89 -2.07
H -2.45 0.74 2.39
S -1.93 -2.33 1.44
N 0.77 -2.26 3.16
C -2.47 3.23 -1.09
C -1.81 0.42 1.57
C -0.12 2.50 -1.26
O -1.93 -2.34 2.88
N 2.11 -2.37 1.32
N -0.06 -2.29 -0.39
H 1.79 2.82 -2.30
N 3.55 -2.29 -0.46
C 1.17 -2.26 -0.87
O 1.84 1.21 -1.00

**CNc1cnc(S(=O)(=O)CC[C@@H]2CCC[C@@H]3COC[C@H]23)c(NO)n1, C15H24N4O4S**

Rotational constants (GHz): 0.481, 0.101, 0.097

48
C15H24N4O4S
S 1.18 -1.00 -0.26
C 1.20 2.26 -0.01
O -1.51 -3.72 -2.67
N -0.98 -6.15 1.27
H -0.33 3.67 1.75
H 1.30 1.82 2.10
H 1.83 4.03 1.08
H 1.96 4.06 -1.97
N 0.81 -3.03 1.37
C -2.09 3.93 -0.72
C -0.66 3.65 -1.14
H -2.78 3.18 -1.13
H 2.32 5.42 -0.92
H -0.31 0.11 1.16
N -0.49 -3.02 -2.02
H 1.50 1.78 -0.94
H -0.01 5.59 -1.79
C 1.71 4.52 -1.01
C -0.26 -3.35 -0.74
C 0.23 4.88 -0.99
O -2.09 3.85 0.71
N -0.76 -4.54 -0.35
O 0.42 -0.53 -1.40
H -1.65 -4.48 -2.07
H -0.49 -2.03 -2.26
H -0.01 5.38 -0.05
H -2.44 4.92 -1.00
H -0.61 3.27 -2.16
C 2.02 3.54 0.11
C -0.46 -4.97 0.87
C 0.35 -4.20 1.75
H -1.37 2.24 1.76
C 0.52 -2.58 0.15
O 2.61 -1.07 -0.36
C -0.30 2.55 -0.13
H -0.69 -6.51 2.16
C -1.74 -7.00 0.38
C 1.53 1.32 1.15
H -2.62 -6.49 0.02
H -2.04 -7.89 0.93
H 1.07 -0.62 2.02
C 0.78 -0.01 1.16
H 0.59 -4.56 2.74
C -0.99 3.05 1.14
H -1.14 -7.30 -0.48
H 3.08 3.28 0.11
H -0.79 1.63 -0.46
H 2.60 1.11 1.15

**CNc1cnc(S(=O)(=O)CC[C@@H]2CCC[C@H]3COC[C@@H]23)c(NO)n1, C15H24N4O4S**

Rotational constants (GHz): 0.297, 0.227, 0.184

48
C15H24N4O4S
C 0.65 -2.91 -1.04
C 3.99 1.30 -0.62
C -1.26 -0.99 0.18
C 0.72 -2.60 0.45
H -2.23 2.66 -2.51
S -2.58 2.12 0.09
N 1.34 1.99 -0.91
C -2.83 0.81 1.27
H 0.62 -0.90 -1.84
H -2.02 -2.34 -1.31
C -1.37 -1.45 -1.27
C 0.02 2.19 -1.05
H -0.61 -0.11 0.19
O -3.02 1.62 -1.20
H 2.72 -1.96 1.05
C -0.00 -1.79 -1.85
H -2.18 1.05 2.11
H 1.41 2.18 2.45
H 1.66 -3.12 -1.42
N -0.42 2.19 -2.36
H 5.01 1.19 -0.26
H -1.29 -2.85 1.27
H 0.35 2.35 -2.99
H 0.97 -3.52 0.99
H 1.85 -0.79 0.03
H 3.66 0.36 -1.07
C -0.58 -2.05 1.06
O -3.17 3.31 0.62
H -0.64 -0.64 2.76
H 0.12 -2.21 3.11
O 1.24 -0.87 1.99
H -1.85 -0.67 -1.86
C 1.83 1.94 0.32
H 3.96 2.06 -1.39
H 3.43 1.42 1.42
O -1.41 3.15 -2.65
C -2.65 -0.60 0.73
N 3.15 1.69 0.49
H -3.39 -0.74 -0.06
H -3.86 0.98 1.59
N -0.30 2.30 1.31
C -0.81 2.27 0.07
H -2.93 -1.28 1.54
H -0.09 -2.10 -2.89
H 0.08 -3.83 -1.18
C 1.74 -1.53 0.83
C 1.00 2.17 1.45
C -0.03 -1.44 2.34

**CNc1cnc(S[C@@H]2C[C@@]2(Cl)C(=O)O)c2c1S[C@@H](S(N)(=O)=O)C2, C12H14ClN3O4S3**

Rotational constants (GHz): 0.346, 0.118, 0.098

37
C12H14ClN3O4S3
O -0.32 -3.54 2.08
H 3.58 -0.35 2.93
C -2.49 -2.72 1.58
N -0.55 2.87 -4.03
N 0.09 -1.09 0.84
N 3.08 1.00 1.42
C -3.62 -2.98 0.64
C -0.21 1.02 -0.22
H -0.21 -2.66 1.65
H -1.70 2.55 -0.38
H -4.46 -2.32 0.73
H -3.83 -4.01 0.39
O 1.66 3.81 -3.39
C 1.03 1.43 0.22
C -1.61 -3.85 2.07
H 1.87 -1.41 1.80
C -2.33 -2.39 0.12
O -2.04 -4.93 2.39
C -0.95 2.07 -1.01
S 1.45 3.06 -0.25
C 1.31 -0.68 1.24
S -2.27 -0.72 -0.44
C 0.09 3.10 -1.45
H 3.52 1.65 0.79
H 4.19 -0.82 1.33
H -0.30 4.11 -1.51
Cl -2.65 -1.44 2.76
H -1.67 -3.06 -0.43
C -0.66 -0.25 0.12
H -0.76 2.00 -4.50
C 1.85 0.57 0.97
H -1.48 1.65 -1.87
O 1.18 1.37 -3.08
S 0.77 2.74 -3.07
H 4.93 0.53 2.23
C 3.99 0.03 2.00
H -0.47 3.65 -4.66